Calculated conformers of O[C@H](c1cccnc1)N1C[C@@H](CC2CCCCC2)CCCC[C@@H]1Cl (gas phase, atoms numbered as in the SMILES, hydrogens last, ±0.4 kJ/mol)

conformer: shape, energy above the lowest (kJ/mol)
1: H25-O1-C2-C3 -175°; O1-C2-C3-C4 177°; O1-C2-N9-C10 44°; C10-C11-C12-C13 -64°; C11-C12-C13-C14 -178°, 0.00
2: H25-O1-C2-C3 178°; O1-C2-C3-C4 155°; O1-C2-N9-C10 60°; C10-C11-C12-C13 -176°; C11-C12-C13-C14 179°; C12 on C13 equatorial, 11.56
3: H25-O1-C2-C3 180°; O1-C2-C3-C4 -9°; O1-C2-N9-C10 52°; C10-C11-C12-C13 -130°; C11-C12-C13-C14 -56°, 11.90
4: H25-O1-C2-C3 -67°; O1-C2-C3-C4 -55°; O1-C2-N9-C10 -54°; C10-C11-C12-C13 -101°; C11-C12-C13-C14 64°, 27.36
5: H25-O1-C2-C3 50°; O1-C2-C3-C4 -68°; O1-C2-N9-C10 -48°; C10-C11-C12-C13 -68°; C11-C12-C13-C14 -65°; C12 on C13 equatorial, 29.31